Computed reaction enthalpies from bond strengths (isolated molecules, 298.15 K, bond dissociation enthalpies in kJ/mol, machine-learned potential, ±2 kJ/mol):

CSCC(=O)NCC(C)(C)C + CCl (chloromethane) -> CNC(=O)CSC + CC(C)(C)CCl: ΔH 3 kJ/mol
  broken: N-C in CSCC(=O)NCC(C)(C)C 416, C-Cl in CCl (chloromethane) 350
  formed: N-C in CNC(=O)CSC 403, C-Cl in CC(C)(C)CCl 360